Computed geometry and vibrations (gas phase, Å, at the energy minimum)

CCc1c(CO)oc(/C=N\c2ccnnn2)c1CO, C12H14N4O3

Harmonic vibrations (cm^-1): 24, 38, 44, 49, 64, 77, 84, 101, 133, 173, 180, 198, 212, 241, 277, 286, 313, 346, 365, 397, 421, 438, 474, 506, 553, 577, 595, 648, 683, 692, 727, 749, 772, 795, 814, 841, 873, 902, 960, 962, 980, 988, 989, 1004, 1023, 1042, 1060, 1083, 1086, 1095, 1147, 1157, 1179, 1214, 1235, 1261, 1288, 1299, 1314, 1338, 1363, 1370, 1379, 1397, 1416, 1416, 1420, 1431, 1473, 1494, 1504, 1504, 1516, 1518, 1565, 1585, 1608, 1654, 1683, 3034, 3038, 3039, 3054, 3095, 3103, 3118, 3123, 3125, 3145, 3198, 3223, 3775, 3835
Zero-point energy: 162.4 kcal/mol
Entropy at 298.15 K (vibrations below 60 cm^-1 counted as 60): 583.7 J/(mol K)
Rotational constants (GHz): 0.627, 0.279, 0.212

33
CCc1c(CO)oc(/C=N\c2ccnnn2)c1CO C12H14N4O3
C 2.6459 -1.4131 -0.8306
C -0.5749 -3.4425 -1.2327
H 3.1224 -0.4025 -2.4225
C 1.1254 0.4066 0.1675
C -2.2637 0.0570 -0.8611
O -0.1741 0.7853 0.0651
C -0.7902 -0.1035 -0.7604
C -1.4631 3.7565 2.2765
N -0.4119 1.3400 2.7083
H 0.5147 4.4024 1.6833
N -2.2455 2.7464 2.6795
H -2.5062 1.1134 -1.0033
C 1.3538 -0.6959 -0.6179
H 0.2282 -3.7059 -0.5447
C 0.0970 -1.0320 -1.2178
C 0.3658 2.3132 2.2096
C -0.1194 3.5996 2.0266
H 3.0490 0.8684 0.9828
H -0.7731 -4.3046 -1.8676
H -1.9666 4.7035 2.1427
C 1.9967 1.1193 1.0721
H -2.6291 -0.4975 -1.7221
O 3.0851 -1.3302 -2.1803
O -2.9344 -0.4749 0.2689
N -1.6949 1.5691 2.9132
H 0.6784 -2.4422 -2.6864
H 3.4113 -1.0411 -0.1459
N 1.6959 2.0043 1.9498
H 2.5212 -2.4765 -0.6332
C -0.1958 -2.2231 -2.0735
H -1.4644 -3.2349 -0.6395
H -1.0108 -1.9861 -2.7584
H -2.6725 0.0217 1.0521

CCCC(=O)OCC(=O)O, C6H10O4

Harmonic vibrations (cm^-1): 18, 49, 57, 102, 131, 184, 261, 288, 314, 348, 410, 499, 525, 584, 637, 659, 691, 792, 875, 889, 894, 920, 1053, 1066, 1091, 1112, 1143, 1166, 1220, 1260, 1301, 1307, 1334, 1381, 1409, 1424, 1441, 1467, 1470, 1492, 1508, 1516, 1807, 1845, 3039, 3047, 3056, 3090, 3091, 3103, 3117, 3127, 3150, 3778
Zero-point energy: 102.3 kcal/mol
Entropy at 298.15 K (vibrations below 60 cm^-1 counted as 60): 433.5 J/(mol K)
Rotational constants (GHz): 2.690, 0.735, 0.657

20
CCCC(=O)OCC(=O)O C6H10O4
H -1.2633 -1.5651 1.9189
H -0.5243 2.1721 -2.5796
O -0.5642 1.3609 -0.7365
C 0.8650 0.5609 -2.5043
C -0.5772 -0.7874 2.2536
H -1.2643 0.5577 -2.5194
O -0.9078 -0.8526 -0.5860
C -0.4619 1.1829 -2.1335
H -0.8174 -0.5713 3.2951
H 1.5575 -0.5138 2.4837
H -1.8052 0.8927 1.6368
C -0.8181 0.4709 1.4337
O 0.9125 0.3349 -3.8299
C -0.7634 0.2113 -0.0455
H 1.0158 -2.1696 2.7495
H 1.7793 -0.0479 -4.0135
H -0.0919 1.2485 1.6705
H 1.1077 -1.5256 1.1119
C 0.8593 -1.2791 2.1431
O 1.7620 0.3197 -1.7486

CCO[C@]1(Cl)CCCC[C@H](S(=O)(=O)c2ccccn2)[C@H]1S, C14H20ClNO3S2

Harmonic vibrations (cm^-1): 18, 34, 42, 53, 68, 100, 104, 132, 157, 175, 179, 196, 210, 226, 242, 247, 255, 262, 283, 307, 315, 332, 360, 370, 393, 406, 423, 448, 473, 508, 530, 548, 595, 617, 627, 658, 710, 744, 755, 771, 793, 811, 827, 846, 872, 892, 921, 924, 943, 951, 978, 988, 1008, 1020, 1043, 1062, 1077, 1098, 1104, 1108, 1132, 1136, 1150, 1158, 1165, 1176, 1194, 1196, 1217, 1233, 1255, 1276, 1283, 1308, 1318, 1319, 1339, 1356, 1370, 1385, 1397, 1403, 1406, 1416, 1425, 1432, 1462, 1480, 1485, 1489, 1494, 1496, 1504, 1509, 1527, 1616, 1626, 2720, 3035, 3037, 3038, 3042, 3048, 3051, 3063, 3068, 3086, 3088, 3102, 3106, 3112, 3130, 3136, 3184, 3198, 3214, 3225
Zero-point energy: 207.2 kcal/mol
Entropy at 298.15 K (vibrations below 60 cm^-1 counted as 60): 627.2 J/(mol K)
Rotational constants (GHz): 0.376, 0.200, 0.158

41
CCO[C@]1(Cl)CCCC[C@H](S(=O)(=O)c2ccccn2)[C@H]1S C14H20ClNO3S2
C 0.5778 -2.0577 2.4246
H 0.6800 4.1839 -1.5054
S 0.2782 -0.1959 -2.1698
C -0.9267 -2.2076 2.2699
O -2.3001 -0.2469 -0.6830
H 0.9439 -2.8971 3.0184
C -1.3425 -1.0257 -0.0362
C 2.7115 3.6571 -1.9931
H 0.8029 -1.1548 2.9917
C -4.3895 -0.0154 -1.7571
H -3.7610 -1.7046 -0.5761
N 1.3177 2.6181 -0.3416
H 4.7056 2.8790 -2.2078
C 3.7613 2.8028 -1.6887
C -0.0320 -0.2980 -0.3788
C 1.5149 3.5298 -1.2939
C 3.5757 1.8446 -0.6998
H 2.0158 -0.9452 -0.5581
S 2.0449 0.5656 1.1769
O 3.3352 0.1105 1.6142
H -0.8896 0.3683 -2.4928
C -1.6214 -1.1166 1.4658
O 1.0976 1.0862 2.1176
C 1.2940 -0.7889 0.2485
H -2.6952 -1.2609 1.5763
H -1.3767 -2.2050 3.2645
H -3.9959 -0.4248 -2.6854
H 4.3524 1.1561 -0.4035
H -1.1568 -3.1769 1.8264
H -1.3830 -0.1313 1.8770
H -0.2264 0.7191 -0.0339
C 1.3516 -2.0594 1.1099
H 2.8111 4.4138 -2.7571
H -5.4544 -0.2361 -1.7010
C -3.6739 -0.6176 -0.5727
H 2.4078 -2.2210 1.3250
H -4.2612 1.0654 -1.7692
H -4.0853 -0.2332 0.3621
Cl -1.3671 -2.6999 -0.7705
C 2.3366 1.8078 -0.0754
H 1.0221 -2.8876 0.4823

CCO[C@]1(Cl)CCCC[C@@H](S(=O)(=O)c2ccccn2)[C@H]1S, C14H20ClNO3S2

Harmonic vibrations (cm^-1): 23, 48, 53, 76, 88, 96, 134, 138, 159, 172, 185, 191, 220, 231, 242, 254, 269, 294, 302, 308, 322, 356, 360, 366, 383, 403, 407, 440, 490, 505, 545, 563, 584, 608, 624, 649, 747, 752, 769, 777, 796, 819, 832, 847, 871, 897, 915, 926, 941, 984, 990, 996, 1008, 1022, 1043, 1050, 1061, 1087, 1104, 1112, 1138, 1139, 1143, 1148, 1165, 1167, 1181, 1193, 1204, 1251, 1256, 1275, 1283, 1291, 1307, 1316, 1324, 1334, 1359, 1369, 1384, 1399, 1403, 1404, 1410, 1431, 1462, 1487, 1488, 1490, 1493, 1500, 1504, 1507, 1526, 1614, 1625, 2684, 3022, 3035, 3046, 3048, 3052, 3054, 3067, 3078, 3086, 3091, 3099, 3113, 3119, 3127, 3138, 3184, 3200, 3215, 3225
Zero-point energy: 207.4 kcal/mol
Entropy at 298.15 K (vibrations below 60 cm^-1 counted as 60): 617.2 J/(mol K)
Rotational constants (GHz): 0.331, 0.240, 0.181

41
CCO[C@]1(Cl)CCCC[C@@H](S(=O)(=O)c2ccccn2)[C@H]1S C14H20ClNO3S2
C -2.9596 -0.3892 -0.1703
H 4.0452 1.3969 0.4584
H 3.7402 -3.3135 -0.1335
H 2.0731 0.1091 -0.2606
C 2.9601 -2.7913 0.4011
H -3.2369 -0.7304 -1.1662
C -2.8261 2.1417 -0.6932
C -0.2815 1.6032 -0.8404
C 1.6440 -2.8399 -0.0475
N 0.9474 -1.4320 1.7860
C 2.2144 -1.3936 2.1975
H 1.3461 -3.3855 -0.9299
C -1.4399 -0.4868 -0.0253
S -1.0205 -2.2183 0.2083
C -1.4082 2.4034 -0.1913
C 3.0481 1.7824 0.6687
C 3.2493 -2.0573 1.5423
H -3.4530 1.2391 1.1394
H -3.4070 3.0523 -0.5444
H 0.3751 -0.3844 -1.1758
H 2.4091 -0.8067 3.0850
O 0.7705 1.6948 0.0644
H -2.8285 1.9440 -1.7656
Cl 0.1657 2.4748 -2.3846
C 0.6977 -2.1487 0.6936
C -3.5133 1.0131 0.0709
H -1.1367 3.4501 -0.3095
H -1.3557 2.1905 0.8785
H 4.2576 -1.9914 1.9235
C -0.5913 0.1168 -1.1661
S -1.2688 -0.1339 -2.8442
H 3.0679 2.8671 0.5919
H 2.7783 1.5125 1.6883
H -3.4131 -1.0715 0.5483
C 2.0566 1.2006 -0.3087
O -1.7746 -2.7196 1.3158
O -1.0625 -2.9062 -1.0557
H -1.4664 -1.4470 -2.6585
H -4.5745 0.9956 -0.1825
H -1.1116 -0.0479 0.9219
H 2.2836 1.5069 -1.3300